## Electron affinities of radicals, calculated (isolated molecules, 298.15 K, from a machine-learned potential, ±0.02 eV)

radical: anion | electron affinity (eV)
C=CC1C[C](C(C)=O)CCC1CN: C=CC1C[C-](C(C)=O)CCC1CN | 1.611
[CH2]C(=O)C1CCC(CN)C(C=C)C1: C=CC1CC(C([CH2-])=O)CCC1CN | 1.985
C=CC1CC(C(C)=O)CCC1C[NH]: C=CC1CC(C(C)=O)CCC1C[NH-] | 1.216
CCOC1CC[N]CO1: CCOC1CC[N-]CO1 | 1.317
C=CC1=C(SC)[N]C=C1: C=Cc1cc[n-]c1SC | 2.525
[NH]CCc1cccc(Cc2ccccc2)c1: [NH-]CCc1cccc(Cc2ccccc2)c1 | 0.990
[NH]CCC=NCCc1ccccc1: [NH-]CCC=NCCc1ccccc1 | 0.940
[CH2]C(=O)Oc1c[nH]c(OC)n1: [CH2-]C(=O)Oc1c[nH]c(OC)n1 | 1.942
COC1=NC(OC(C)=O)=C[N]1: COc1nc(OC(C)=O)c[n-]1 | 2.500
[O]CN1CCN(S)CC1: [O-]CN1CCN(S)CC1 | 2.297
OCN1CCN([S])CC1: OCN1CCN([S-])CC1 | 1.486